# Dumbbell cut from silicon, H44Si40, heated, 1.5 ps at each temperature, calculated

temperature (K): 300, 700, 1100, 1600, 2200
bonds left from before heating: 100%, 100%, 100%, 100%, 98%
pieces: 1, 1, 1, 1, 2
outcome: holds its shape, holds its shape, holds its shape, holds its shape, loses a piece

Pieces at the end of 2200 K: H28Si27 and H16Si13

---

# Fish cut from germanium, Ge40H50, heated, 1.5 ps at each temperature

| temperature (K) | bonds left from before heating | pieces | outcome |
| --- | --- | --- | --- |
| 300 | 100% | 1 | holds its shape |
| 700 | 100% | 1 | holds its shape |
| 1100 | 100% | 1 | holds its shape |
| 1600 | 100% | 1 | holds its shape |
| 2200 | 99% | 1 | holds its shape |

---

# Letter cut from calcium oxide, Ca13O13

Root-mean-square spreads of the atoms along three axes (Å): as cut 3.2 × 2.5 × 1.2, relaxed 2.8 × 1.7 × 1.4

Energy released: 18.3 eV, ±2%

---

# Letter cut from lithium fluoride, Li16F16

Root-mean-square spreads of the atoms along three axes (Å): as cut 3.7 × 2.3 × 0.9, relaxed 3.7 × 1.6 × 1.2

Energy released: 15.6 eV, ±2%

---

# Octopus cut from silicon, H26Si21, heated, 1.5 ps at each temperature

| temperature (K) | bonds left from before heating | pieces | outcome |
| --- | --- | --- | --- |
| 300 | 100% | 1 | holds its shape |
| 700 | 100% | 1 | holds its shape |
| 1100 | 100% | 1 | holds its shape |
| 1600 | 100% | 1 | holds its shape |
| 2200 | 94% | 1 | holds its shape |

Relaxed (Å):
Si (-5.37, -0.07, 0.02); Si (-4.05, -1.38, -1.39); Si (-4.01, 1.29, 1.36); Si (-2.66, -2.77, -0.14); Si (-2.72, -0.00, -2.73); Si (-2.60, -0.09, 2.60); Si (-2.67, 2.65, 0.01); Si (-1.30, -1.44, 1.21); Si (-1.34, 1.33, -1.40); Si (-0.94, 0.94, 3.90); Si (-1.34, 4.00, 1.36); Si (-0.04, -2.54, 2.85); Si (0.04, -0.03, -0.09); Si (-0.03, 2.73, -2.73); Si (0.06, 2.62, 2.60); Si (-0.01, 5.38, 0.02); Si (0.74, -0.71, 4.09); Si (1.44, 1.33, 1.21); Si (1.32, 4.08, -1.40); Si (2.55, 0.08, 2.84); Si (2.74, 2.72, -0.14); H (-6.26, 0.78, -0.79); H (-6.20, -0.94, 0.88); H (-4.94, -2.20, -2.25); H (-4.83, 2.14, 2.25); H (-1.84, -3.61, -1.04); H (-3.46, -3.66, 0.73); H (-1.88, -0.83, -3.62); H (-3.58, 0.87, -3.57); H (-3.41, -0.99, 3.47); H (-3.54, 3.50, -0.86); H (-1.44, 1.43, 5.20); H (-2.20, 4.81, 2.25); H (1.08, -3.34, 2.30); H (-0.93, -3.42, 3.63); H (0.88, -0.86, -1.00); H (0.81, 1.90, -3.62); H (-0.92, 3.57, -3.57); H (0.95, 3.44, 3.46); H (0.85, 6.23, 0.87); H (-0.87, 6.26, -0.80); H (1.08, -1.04, 5.50); H (2.13, 4.99, -2.26); H (3.44, 0.97, 3.62); H (3.35, -1.03, 2.28); H (3.62, 3.54, 0.72); H (3.60, 1.91, -1.04)

---

# Snowman cut from silver chloride, Ag26Cl26

Root-mean-square spreads of the atoms along three axes (Å): as cut 5.1 × 2.3 × 2.2, relaxed 3.4 × 2.7 × 2.4

Energy released: 16.1 eV, ±2%